Computed isomers (gas phase, 298.15 K)

C4H8ClNO (±1.4 kJ/mol)

| isomer | relative enthalpy (kJ/mol) |
| --- | --- |
| N[C@@H](CCl)[C@@H]1CO1 | 139.9 |
| N[C@@H](C=O)CCCl | 47.3 |
| CC(=O)C[C@@H](N)Cl | 0.0 |
| N[C@@H](Cl)C[C@@H]1CO1 | 120.9 |
| C=C[C@@](N)(O)CCl | 61.3 |
| CC(=O)[C@@H](N)CCl | 22.5 |
| NC/C=C(\O)CCl | 66.5 |
| NCC(=O)CCCl | 33.2 |

C4H8F3NO3S (±0.9 kJ/mol)

| isomer | relative enthalpy (kJ/mol) |
| --- | --- |
| C[S@@](=O)C[C@](N)(O)OC(F)(F)F | 0.0 |
| C[S@@](=O)C[C@@](N)(O)OC(F)(F)F | 2.9 |

C6H8O2 (±0.8 kJ/mol)

| isomer | relative enthalpy (kJ/mol) |
| --- | --- |
| C#C[C@@H]1CO[C@@H](O)C1 | 0.0 |
| C#C[C@@H]1CO[C@H](O)C1 | 1.8 |

C8H9BO4 (±2 kJ/mol)

| isomer | relative enthalpy (kJ/mol) |
| --- | --- |
| COC(=O)c1ccc(B(O)O)cc1 | 46.7 |
| COC(=O)c1cccc(B(O)O)c1 | 43.6 |
| O=C(O)Cc1ccc(B(O)O)cc1 | 11.0 |
| O=C(O)Cc1cccc(B(O)O)c1 | 10.0 |
| Cc1cc(B(O)O)cc(C(=O)O)c1 | 0.0 |
| CC(=O)Oc1ccc(B(O)O)cc1 | 46.8 |